# Bond lengths and angles of C=CCC(=O)C(=O)CO (computed, isolated molecules, atoms numbered as in the SMILES, hydrogens last)

bond	length (Å)
C1=C2	1.331
C2-C3	1.506
C3-C4	1.506
C4=O5	1.210
C4-C6	1.533
C6=O7	1.211
C6-C8	1.504
C8-O9	1.398

angle	value (degrees)
C1-C2-C3	123.7
C2-C3-C4	108.0
C3-C4-O5	124.6
C3-C4-C6	116.7
O5-C4-C6	118.6
C4-C6-O7	121.2
C4-C6-C8	117.1
O7-C6-C8	121.6
C6-C8-O9	111.2